Conformers (computed, isolated molecules, atoms numbered as in the SMILES, hydrogens last, ±0.4 kJ/mol):

O=[N+]([O-])c1ccc([C@H]2C=C(B(O)O)C2)cc1:

| conformer | shape | relative energy (kJ/mol) |
| --- | --- | --- |
| 1 | O1-N2-C4-C5 -179°; C6-C7-C8-C9 -36°; C9-C10-B11-O12 7°; C10-B11-O12-H21 1°; C10-B11-O13-H22 180° | 0.00 |
| 2 | O1-N2-C4-C5 -180°; C6-C7-C8-C9 144°; C9-C10-B11-O12 -179°; C10-B11-O12-H21 0°; C10-B11-O13-H22 0° | 8.76 |
| 3 | O1-N2-C4-C5 -180°; C6-C7-C8-C9 -38°; C9-C10-B11-O12 0°; C10-B11-O12-H21 179°; C10-B11-O13-H22 180° | 10.67 |

CS(=O)(=O)CSSCB(O)O:

| conformer | shape | relative energy (kJ/mol) |
| --- | --- | --- |
| 1 | C1-S2-C5-S6 58°; S2-C5-S6-S7 88°; C5-S6-S7-C8 -95°; S6-S7-C8-B9 136°; S7-C8-B9-O10 -81°; hydrogen bond O10-H···O3 1.89 Å | 0.00 |
| 2 | C1-S2-C5-S6 -168°; S2-C5-S6-S7 -77°; C5-S6-S7-C8 95°; S6-S7-C8-B9 -148°; S7-C8-B9-O10 -105°; hydrogen bond O11-H···O4 1.92 Å | 17.48 |
| 3 | C1-S2-C5-S6 58°; S2-C5-S6-S7 -95°; C5-S6-S7-C8 -86°; S6-S7-C8-B9 -62°; S7-C8-B9-O10 -26° | 27.05 |
| 4 | C1-S2-C5-S6 -59°; S2-C5-S6-S7 97°; C5-S6-S7-C8 82°; S6-S7-C8-B9 66°; S7-C8-B9-O10 -55° | 31.05 |
| 5 | C1-S2-C5-S6 -61°; S2-C5-S6-S7 -83°; C5-S6-S7-C8 -91°; S6-S7-C8-B9 -176°; S7-C8-B9-O10 -69° | 38.93 |